Electron affinities of radicals (calculated, isolated molecules, 298.15 K, from a machine-learned potential, ±2 kJ/mol)

| radical | anion | electron affinity (kJ/mol) |
| --- | --- | --- |
| O=C(O)[CH]Nc1ccc([N+](=O)[O-])cc1 | O=C(O)[CH-]Nc1ccc([N+](=O)[O-])cc1 | 213 |
| O=C(O)C[N]c1ccc([N+](=O)[O-])cc1 | O=C(O)C[N-]c1ccc([N+](=O)[O-])cc1 | 335 |
| O=C(O)[CH]Nc1ccccc1 | O=C(O)[CH-]Nc1ccccc1 | 139 |
| O=C(O)C[N]c1ccccc1 | O=C(O)C[N-]c1ccccc1 | 242 |
| O=C(O)[CH]Nc1cccs1 | O=C(O)[CH-]Nc1cccs1 | 144 |
| O=C(O)C[N]c1cccs1 | O=C(O)C[N-]c1cccs1 | 231 |
| O=C(O)[CH]Nc1ccncc1 | O=C(O)[CH-]Nc1ccncc1 | 173 |
| O=C(O)C[N]c1ccncc1 | O=C(O)C[N-]c1ccncc1 | 306 |